# Isomers (computed, gas phase, 298.15 K)

## C6H12NO3P (±0.009 eV)

isomer,enthalpy above the lowest of these (eV)
CP(C)N[C@@H](C(=O)O)[C@@H]1CO1,0.000
CP(C)N[C@@H](C(=O)O)[C@H]1CO1,0.038

## C15H12O2S (±0.03 eV)

isomer,enthalpy above the lowest of these (eV)
COc1ccc(-c2ccc(-c3cccs3)o2)cc1,0.000
COc1ccc(-c2ccc(-c3ccco3)s2)cc1,0.102

## C6H8N2O4 (±0.02 eV)

isomer,enthalpy above the lowest of these (eV)
N#C[C@@](N)(CCC(=O)O)C(=O)O,0.000
CC(=O)N[C@@](O)(C#N)CC(=O)O,0.005
CC(=O)O[C@@](O)(C#N)CC(N)=O,0.151
CC(=O)O[C@@](N)(C#N)CC(=O)O,0.167
CC(=O)OC[C@@](N)(C#N)C(=O)O,0.415
COC(=O)[C@@](N)(C#N)CC(=O)O,0.442
C=C(CO/C=C/[N+](=O)[O-])C(N)=O,4.431
O=[N+]([O-])[C@@H]1C=CCC[C@H]1[N+](=O)[O-],6.275

## C13H16O3 (±0.03 eV)

isomer,enthalpy above the lowest of these (eV)
CC(=O)CC[C@@H](C(=O)O)c1ccc(C)cc1,0.000
CC(C)(C)c1cccc(C(=O)OCC=O)c1,0.737
CC(=O)[C@@H](O)CC(=O)Cc1ccc(C)cc1,0.747
CCC(=O)CCC(=O)c1ccc(OC)cc1,1.104
O=C(Oc1ccccc1)[C@@H]1CCCCCO1,1.171
COc1ccc([C@@H]2CC[C@H]2OC(C)=O)cc1,1.582
O=C(CC1CCC1)[C@@H](O)Oc1ccccc1,1.967
CC#CCOCOCc1ccc(OC)cc1,3.805